## Computed heats of reaction (isolated molecules, 298.15 K, machine-learned potential, ±3 kJ/mol)

reaction: ΔH (kJ/mol); ΔG (kJ/mol); log10 K
- CSC(NCC#N)C(=O)O + OO (hydrogen peroxide) -> CS(=O)C(NCC#N)C(=O)O + O (water): -214.9; -207.4; 36.3
- CSC(NCC#N)C(=O)O + CO (methanol) -> COC(=O)C(NCC#N)SC + O (water): -27.0; -20.9; 3.7
- CSC(NCC#N)C(=O)O + C (methane) -> C#N (hydrogen cyanide) + CCNC(SC)C(=O)O: 27.8; 26.2; -4.6
- CSC(NCC#N)C(=O)O -> CSCNCC#N + O=C=O (carbon dioxide): -34.5; -80.3; 14.1
- CSC(NCC#N)C(=O)O + CN (methylamine) -> CNC(=O)C(NCC#N)SC + O (water): -51.6; -48.5; 8.5
- CSC(NCC#N)C(=O)O + O (water) -> CSC(NCC(N)=O)C(=O)O: -84.6; -36.8; 6.4
- CSC(NCC#N)C(=O)O + ClCl (chlorine) -> CSC(NC(Cl)C#N)C(=O)O + Cl (hydrogen chloride): -118.2; -114.3; 20.0
- CSC(NCC#N)C(=O)O + C (methane) -> CSC(C)NCC#N + O=CO (formic acid): 21.8; 13.8; -2.4
- CC(C)(C)c1ccc(C#N)[nH]1 + C (methane) -> C#N (hydrogen cyanide) + Cc1ccc(C(C)(C)C)[nH]1: 41.3; 37.8; -6.6
- CC(C)(C)c1ccc(C#N)[nH]1 + ClCl (chlorine) -> CC(C)(C)c1[nH]c(C#N)cc1Cl + Cl (hydrogen chloride): -109.1; -105.8; 18.5
- CC(C)(C)c1ccc(C#N)[nH]1 + O[N+](=O)[O-] (nitric acid) -> CC(C)(C)c1[nH]c(C#N)cc1[N+](=O)[O-] + O (water): -111.3; -102.2; 17.9
- CC(C)(C)c1ccc(C#N)[nH]1 + ClCl (chlorine) -> CC(C)(CCl)c1ccc(C#N)[nH]1 + Cl (hydrogen chloride): -120.3; -116.6; 20.4
- CC(C)(C)c1ccc(C#N)[nH]1 + O (water) -> CC(C)(C)c1ccc(C(N)=O)[nH]1: -90.5; -43.8; 7.7
- CC(C)(C)c1ccc(C#N)[nH]1 + ClCl (chlorine) -> CC(C)(C)c1cc(Cl)c(C#N)[nH]1 + Cl (hydrogen chloride): -109.6; -107.7; 18.9
- CC(C)(C)c1ccc(C#N)[nH]1 + O[N+](=O)[O-] (nitric acid) -> CC(C)(C)c1cc([N+](=O)[O-])c(C#N)[nH]1 + O (water): -109.7; -103.8; 18.2
- C=Cc1ccc(C(C)C)[nH]1 + O[N+](=O)[O-] (nitric acid) -> C=Cc1[nH]c(C(C)C)cc1[N+](=O)[O-] + O (water): -130.8; -124.4; 21.8
- C=Cc1ccc(C(C)C)[nH]1 + Cl (hydrogen chloride) -> CC(C)c1ccc(C(C)Cl)[nH]1: -55.5; -10.8; 1.9
- C=Cc1ccc(C(C)C)[nH]1 + BrBr (bromine) -> CC(C)c1ccc(C(Br)CBr)[nH]1: -107.6; -58.9; 10.3
- C=Cc1ccc(C(C)C)[nH]1 + C=CC=C (1,3-butadiene) -> CC(C)c1ccc(C2CC=CCC2)[nH]1: -152.5; -88.4; 15.5
- C=Cc1ccc(C(C)C)[nH]1 + ClCl (chlorine) -> C=Cc1ccc(C(C)CCl)[nH]1 + Cl (hydrogen chloride): -123.7; -119.4; 20.9
- C=Cc1ccc(C(C)C)[nH]1 + C (methane) -> C=Cc1ccc(C)[nH]1 + CCC (propane): 15.5; 7.0; -1.2
- C=Cc1ccc(C(C)C)[nH]1 + Cl (hydrogen chloride) -> CC(C)c1ccc(CCCl)[nH]1: -50.7; -4.8; 0.8
- C=Cc1ccc(C(C)C)[nH]1 + ClCl (chlorine) -> C=Cc1[nH]c(C(C)C)cc1Cl + Cl (hydrogen chloride): -118.1; -116.1; 20.3
- CSc1ccc(S)o1 + O[N+](=O)[O-] (nitric acid) -> CSc1oc(S)cc1[N+](=O)[O-] + O (water): -117.0; -108.7; 19.0
- CSc1ccc(S)o1 + OO (hydrogen peroxide) -> CS(=O)c1ccc(S)o1 + O (water): -198.3; -191.3; 33.5
- CSc1ccc(S)o1 + ClCl (chlorine) -> CSc1oc(S)cc1Cl + Cl (hydrogen chloride): -109.9; -107.9; 18.9
- CSc1ccc(S)o1 + O[N+](=O)[O-] (nitric acid) -> CSc1cc([N+](=O)[O-])c(S)o1 + O (water): -115.8; -106.6; 18.7
- CSc1ccc(S)o1 + ClCl (chlorine) -> Sc1ccc(SCCl)o1 + Cl (hydrogen chloride): -111.7; -108.0; 18.9
- CSc1ccc(S)o1 + ClCl (chlorine) -> CSc1cc(Cl)c(S)o1 + Cl (hydrogen chloride): -108.0; -106.7; 18.7
- CN(C)C1CCCCC1C(=O)O + ClCl (chlorine) -> CN(C)C1(Cl)CCCCC1C(=O)O + Cl (hydrogen chloride): -138.2; -137.2; 24.0
- CN(C)C1CCCCC1C(=O)O + ClCl (chlorine) -> CN(C)C1CCC(Cl)CC1C(=O)O + Cl (hydrogen chloride): -136.2; -134.7; 23.6
- CN(C)C1CCCCC1C(=O)O + CO (methanol) -> COC(=O)C1CCCCC1N(C)C + O (water): -15.7; -14.8; 2.6
- CN(C)C1CCCCC1C(=O)O -> CN(C)C1CCCCC1 (dimethylaminocyclohexane) + O=C=O (carbon dioxide): -12.2; -61.8; 10.8
- CN(C)C1CCCCC1C(=O)O + CN (methylamine) -> CNC(=O)C1CCCCC1N(C)C + O (water): -26.1; -24.3; 4.3
- CN(C)C1CCCCC1C(=O)O + C (methane) -> CC1CCCCC1N(C)C + O=CO (formic acid): 48.3; 35.3; -6.2
- CS(=O)(=O)c1cc(Cl)cc([N+](=O)[O-])c1 + 3 [H][H] (hydrogen) -> CS(=O)(=O)c1cc(N)cc(Cl)c1 + 2 O (water): -477.8; -464.4; 81.4
- CS(=O)(=O)c1cc(Cl)cc([N+](=O)[O-])c1 + ClCl (chlorine) -> CS(=O)(=O)c1cc([N+](=O)[O-])cc(Cl)c1Cl + Cl (hydrogen chloride): -96.6; -93.1; 16.3
- CS(=O)(=O)c1cc(Cl)cc([N+](=O)[O-])c1 + O[N+](=O)[O-] (nitric acid) -> CS(=O)(=O)c1cc(Cl)cc([N+](=O)[O-])c1[N+](=O)[O-] + O (water): -60.1; -51.9; 9.1
- CS(=O)(=O)c1cc(Cl)cc([N+](=O)[O-])c1 + ClCl (chlorine) -> O=[N+]([O-])c1cc(Cl)cc(S(=O)(=O)CCl)c1 + Cl (hydrogen chloride): -95.3; -91.8; 16.1
- CS(=O)(=O)c1cc(Cl)cc([N+](=O)[O-])c1 + O[N+](=O)[O-] (nitric acid) -> CS(=O)(=O)c1cc([N+](=O)[O-])cc(Cl)c1[N+](=O)[O-] + O (water): -73.0; -65.5; 11.5
- CS(=O)(=O)c1cc(Cl)cc([N+](=O)[O-])c1 + ClCl (chlorine) -> CS(=O)(=O)c1cc(Cl)cc([N+](=O)[O-])c1Cl + Cl (hydrogen chloride): -76.9; -74.2; 13.0
- O=C(CC1CC1)OCS + ClCl (chlorine) -> O=C(OCS)C(Cl)C1CC1 + Cl (hydrogen chloride): -111.5; -108.7; 19.0
- O=C(CC1CC1)OCS + [H][H] (hydrogen) -> CC(C)CC(=O)OCS: -160.6; -126.7; 22.2
- O=C(CC1CC1)OCS + ClCl (chlorine) -> O=C(CC1CC1Cl)OCS + Cl (hydrogen chloride): -118.3; -114.4; 20.0
- O=C(CC1CC1)OCS + C (methane) -> CCC1CC1 (ethylcyclopropane) + O=COCS: 41.2; 32.9; -5.8
- O=C(CC1CC1)OCS + C (methane) -> CC(=O)OCS + CC1CC1 (methylcyclopropane): 9.8; -1.0; 0.2
- O=C(CC1CC1)OCS + [H][H] (hydrogen) -> CCCCC(=O)OCS: -153.2; -120.0; 21.0
- O=C(CC1CC1)OCS + O (water) -> O=C(O)CC1CC1 (carboxymethylcyclopropane) + OCS: 13.7; 5.8; -1.0
- C=CCC(=O)Nc1cccc(CO)c1 + O (water) -> O=C(CCCO)Nc1cccc(CO)c1: -41.0; 9.0; -1.6
- C=CCC(=O)Nc1cccc(CO)c1 + ClCl (chlorine) -> C=CCC(=O)Nc1ccc(Cl)c(CO)c1 + Cl (hydrogen chloride): -119.2; -115.4; 20.2
- C=CCC(=O)Nc1cccc(CO)c1 + Br (hydrogen bromide) -> O=C(CCCBr)Nc1cccc(CO)c1: -74.7; -26.0; 4.6
- C=CCC(=O)Nc1cccc(CO)c1 + ClCl (chlorine) -> C=CC(Cl)C(=O)Nc1cccc(CO)c1 + Cl (hydrogen chloride): -115.4; -110.6; 19.4
- C=CCC(=O)Nc1cccc(CO)c1 + ClCl (chlorine) -> C=CCC(=O)Nc1cccc(C(O)Cl)c1 + Cl (hydrogen chloride): -135.8; -131.5; 23.0
- C=CCC(=O)Nc1cccc(CO)c1 + Cl (hydrogen chloride) -> CC(Cl)CC(=O)Nc1cccc(CO)c1: -71.7; -25.5; 4.5
- C=CCC(=O)Nc1cccc(CO)c1 -> C=CCC(=O)Nc1cccc(C=O)c1 + [H][H] (hydrogen): 58.3; 23.7; -4.1
- C=CCC(=O)Nc1cccc(CO)c1 + ClCl (chlorine) -> C=CCC(=O)Nc1cccc(CO)c1Cl + Cl (hydrogen chloride): -124.7; -120.1; 21.0
- N#CN1C(=O)CC(=O)NC1=O + O (water) -> NC(=O)N1C(=O)CC(=O)NC1=O: -131.9; -80.7; 14.1
- N#CN1C(=O)CC(=O)NC1=O + ClCl (chlorine) -> N#CN1C(=O)NC(=O)C(Cl)C1=O + Cl (hydrogen chloride): -82.3; -78.6; 13.8
- CC(=O)Oc1coc(N(C)C)n1 + ClCl (chlorine) -> CC(=O)Oc1nc(N(C)C)oc1Cl + Cl (hydrogen chloride): -96.6; -95.9; 16.8
- CC(=O)Oc1coc(N(C)C)n1 + O (water) -> CC(=O)O (acetic acid) + CN(C)c1nc(O)co1: -8.4; -14.6; 2.6
- CC(=O)Oc1coc(N(C)C)n1 + ClCl (chlorine) -> CC(=O)Oc1coc(N(C)CCl)n1 + Cl (hydrogen chloride): -131.8; -127.6; 22.3
- CC(=O)Oc1coc(N(C)C)n1 + C (methane) -> CC (ethane) + CN(C)c1nc(OC=O)co1: 42.8; 41.9; -7.3
- CC(=O)Oc1coc(N(C)C)n1 + O[N+](=O)[O-] (nitric acid) -> CC(=O)Oc1nc(N(C)C)oc1[N+](=O)[O-] + O (water): -103.0; -98.1; 17.2
- CC(=O)Oc1coc(N(C)C)n1 + ClCl (chlorine) -> CN(C)c1nc(OC(=O)CCl)co1 + Cl (hydrogen chloride): -94.6; -91.0; 15.9
- N#CCC1CCC(C(F)F)C1=O + ClCl (chlorine) -> N#CCC1CCC(C(F)(F)Cl)C1=O + Cl (hydrogen chloride): -117.8; -113.3; 19.8
- N#CCC1CCC(C(F)F)C1=O + [H][H] (hydrogen) -> N#CCC1CCC(C(F)F)C1O: -63.9; -27.6; 4.8
- N#CCC1CCC(C(F)F)C1=O + CN (methylamine) -> CN=C1C(CC#N)CCC1C(F)F + O (water): -6.4; 1.3; -0.2
- N#CCC1CCC(C(F)F)C1=O + O (water) -> NC(=O)CC1CCC(C(F)F)C1=O: -82.4; -33.8; 5.9
- N#CCC1CCC(C(F)F)C1=O + ClCl (chlorine) -> N#CCC1CC(Cl)C(C(F)F)C1=O + Cl (hydrogen chloride): -114.7; -112.7; 19.7
- N#CCC1CCC(C(F)F)C1=O + O (water) -> N#CCC1CCC(C(F)F)C1(O)O: -23.7; 27.0; -4.7
- N#CCC1CCC(C(F)F)C1=O + C (methane) -> CC1CCC(CC#N)C1=O + FCF: 30.4; 22.4; -3.9
- N#CCC1CCC(C(F)F)C1=O + C (methane) -> CC#N (acetonitrile) + CC1CCC(C(F)F)C1=O: 4.5; -1.5; 0.3
- CN(C)[SiH2]C[Si](C)(C)C + ClCl (chlorine) -> CN(C)[SiH2]C(Cl)[Si](C)(C)C + Cl (hydrogen chloride): -108.3; -107.0; 18.7
- CN(C)[SiH2]C[Si](C)(C)C + ClCl (chlorine) -> CN(C)[SiH2]C[Si](C)(C)CCl + Cl (hydrogen chloride): -109.2; -106.6; 18.7